# Computed bond lengths and angles of O=CC[C@H](CCl)c1ccc(C(F)(F)F)cc1 (isolated molecules, atoms numbered as in the SMILES, hydrogens last)

bond	length (Å)
O1=C2	1.208
C2-C3	1.504
C3-C4	1.523
C4-C5	1.528
C5-Cl6	1.790
C4-C7	1.510
C7:C8	1.395
C8:C9	1.390
C9:C10	1.389
C10-C11	1.499
C11-F12	1.338
C11-F13	1.341
C11-F14	1.337
C10:C15	1.390
C15:C16	1.387
C16:C7	1.396

angle	value (degrees)
O1-C2-C3	124.5
C2-C3-C4	113.7
C3-C4-C5	112.2
C3-C4-C7	113.3
C5-C4-C7	111.6
C4-C5-Cl6	112.7
C4-C7-C8	122.3
C4-C7-C16	119.1
C8-C7-C16	118.6
C7-C8-C9	120.7
C8-C9-C10	119.8
C9-C10-C11	120.2
C9-C10-C15	120.2
C11-C10-C15	119.6